**Deprotonation enthalpies, calculated (gas phase, 298.15 K, ±2 kJ/mol)**

OCCc1ccc(F)cc1:

ion formed: atom, deprotonation enthalpy (kJ/mol)
- [O-]CCc1ccc(F)cc1: O, 1544.1

Nc1cccc(C=CCC(=O)O)c1:

- Nc1cccc(C=CCC(=O)[O-])c1: O, 1425.2
- Nc1cccc(C=C[CH-]C(=O)O)c1: C, 1443.5
- [NH-]c1cccc(C=CCC(=O)O)c1: N, 1505.7

COCNCC(N)=O:

- COCNCC([NH-])=O: N, 1492.6
- COC[N-]CC(N)=O: N, 1546.7
- COCN[CH-]C(N)=O: C, 1565.5